## Binding of pairs of molecules (computed, gas phase, best geometry found, against the relaxed molecules far apart, from a machine-learned potential, ±0.4 kJ/mol)

| pair | energy gained on contact (kJ/mol) | closest contact |
| --- | --- | --- |
| C[S@@](=O)CCO with methyl formate (COC=O) | 22 | H···O 2.46 Å |
| dimethyl sulfoxide (CS(C)=O) with sulfur dioxide (O=S=O) | 38 | H···O 2.50 Å |
| C=C/C=C/C with acetone (CC(C)=O) | 19 | H···O 2.57 Å |
| CC([SiH3])=S with toluene (Cc1ccccc1) | 25 | H···H 2.77 Å |
| CSC[SiH3] with hydrogen chloride (Cl) | 27 | S···H 2.23 Å |
| C=CCC(C)=S with chloromethane (CCl) | 15 | H···H 2.94 Å |
| NCC(F)F with chloromethane (CCl) | 14 | N···H 2.52 Å |
| C[C@@H]1CCC1=O with ethylene (C=C) | 11 | O···H 2.57 Å |
| C=C(C)C(C)=S with ethane (CC) | 10 | H···H 2.57 Å |
| ammonia (N) with hydrogen ([H][H]) | 3 | N···H 2.81 Å |
| C1CN=NC1 with aniline (Nc1ccccc1) | 26 | N···H 2.61 Å |
| pyridinium (c1cc[nH+]cc1) with acetylene (C#C) | 38 | H···C 2.22 Å |